Computed electron affinities of radicals (isolated molecules, 298.15 K, ±0.5 kcal/mol):

radical	anion	electron affinity (kcal/mol)
NC(=O)[CH]Oc1ccccc1	NC(=O)[CH-]Oc1ccccc1	35.7
COC(=O)C[CH]C=O	COC(=O)C[CH-]C=O	45.2
COC(=O)[CH]CC=O	COC(=O)[CH-]CC=O	47.5
CC(=O)OCS(=O)(=O)N[CH]C#N	CC(=O)OCS(=O)(=O)N[CH-]C#N	53.3
CC(=O)O[CH]S(=O)(=O)NCC#N	CC(=O)O[CH-]S(=O)(=O)NCC#N	57.5
[CH2]C(=O)OCS(=O)(=O)NCC#N	[CH2-]C(=O)OCS(=O)(=O)NCC#N	69.1
[NH]C(=O)COc1ccccc1	[NH-]C(=O)COc1ccccc1	74.7
CC(=O)OCS(=O)(=O)[N]CC#N	CC(=O)OCS(=O)(=O)[N-]CC#N	91.6